Conformers, computed (isolated molecules, atoms numbered as in the SMILES, hydrogens last, from a machine-learned potential, ±0.1 kcal/mol)

**C[C@@H](O)[C@H]1CCCC[C@H]1N(N)C(C)(C)C**

conformer: shape | energy above the lowest (kcal/mol)
- 1: C1-C2-O3-H20 171°; C1-C2-C4-C5 52°; C8-C9-N10-N11 -170°; C9-N10-N11-H31 -84°; C9-N10-C12-C13 -49°; C2 on C4 axial; N10 on C9 equatorial | 0.00
- 2: C1-C2-O3-H20 156°; C1-C2-C4-C5 56°; C8-C9-N10-N11 -167°; C9-N10-N11-H31 -153°; C9-N10-C12-C13 -170°; C2 on C4 axial; N10 on C9 equatorial | 1.06
- 3: C1-C2-O3-H20 -177°; C1-C2-C4-C5 51°; C8-C9-N10-N11 62°; C9-N10-N11-H31 172°; C9-N10-C12-C13 40°; C2 on C4 axial; N10 on C9 equatorial | 2.16
- 4: C1-C2-O3-H20 -53°; C1-C2-C4-C5 37°; C8-C9-N10-N11 59°; C9-N10-N11-H31 92°; C9-N10-C12-C13 -85°; C2 on C4 axial; N10 on C9 equatorial; hydrogen bond N11-H···O3 2.14 Å | 3.03
- 5: C1-C2-O3-H20 55°; C1-C2-C4-C5 50°; C8-C9-N10-N11 47°; C9-N10-N11-H31 149°; C9-N10-C12-C13 -177° | 5.53

**COCc1cnco1**

- 1: C1-O2-C3-C4 -68°; O2-C3-C4-C5 110° | 0.00
- 2: C1-O2-C3-C4 -68°; O2-C3-C4-C5 -90° | 0.56
- 3: C1-O2-C3-C4 180°; O2-C3-C4-C5 1° | 0.99

15
COCc1cnco1 conformer 1, 0.00 kcal/mol
C -1.965 0.888 0.407
O -0.843 1.158 1.220
C 0.361 1.199 0.484
C 0.764 -0.117 -0.072
C 0.828 -0.643 -1.316
N 1.273 -1.958 -1.244
C 1.447 -2.151 0.018
O 1.167 -1.091 0.804
H -2.058 1.633 -0.389
H -1.907 -0.105 -0.045
H -2.839 0.939 1.050
H 1.120 1.560 1.174
H 0.280 1.906 -0.349
H 0.588 -0.173 -2.253
H 1.784 -3.045 0.511

15
COCc1cnco1 conformer 2, 0.56 kcal/mol
C 2.133 0.385 -0.360
O 1.476 0.914 0.773
C 0.461 0.063 1.264
C -0.708 -0.080 0.357
C -1.875 0.586 0.204
N -2.604 0.020 -0.835
C -1.852 -0.943 -1.248
O -0.684 -1.080 -0.586
H 2.531 -0.613 -0.150
H 1.465 0.321 -1.221
H 2.952 1.058 -0.591
H 0.125 0.510 2.196
H 0.869 -0.930 1.478
H -2.242 1.427 0.763
H -2.044 -1.639 -2.044

15
COCc1cnco1 conformer 3, 0.99 kcal/mol
C -2.117 -1.566 -0.643
O -0.855 -1.172 -0.151
C -0.648 0.204 -0.333
C 0.691 0.535 0.210
C 1.684 -0.169 0.790
N 2.736 0.696 1.092
C 2.324 1.844 0.684
O 1.086 1.842 0.131
H -2.923 -1.048 -0.115
H -2.204 -1.359 -1.713
H -2.207 -2.635 -0.476
H -1.420 0.787 0.185
H -0.697 0.469 -1.397
H 1.718 -1.219 1.010
H 2.832 2.790 0.726

**CCC=C=CCC#N**

- 1: C1-C2-C3-C4 -119°; C4-C5-C6-C7 -120° | 0.00
- 2: C1-C2-C3-C4 121°; C4-C5-C6-C7 123° | 0.01
- 3: C1-C2-C3-C4 116°; C4-C5-C6-C7 -119° | 0.02
- 4: C1-C2-C3-C4 119°; C4-C5-C6-C7 122° | 0.10
- 5: C1-C2-C3-C4 -120°; C4-C5-C6-C7 121° | 0.10

17
CCC=C=CCC#N conformer 1, 0.00 kcal/mol
C -2.125 1.767 -0.434
C -1.736 0.367 -0.897
C -1.236 -0.478 0.243
C -0.035 -0.990 0.307
C 1.173 -1.488 0.355
C 2.335 -0.748 0.974
C 3.407 -0.516 0.002
N 4.246 -0.345 -0.775
H -2.886 1.722 0.345
H -2.524 2.353 -1.260
H -1.261 2.292 -0.028
H -2.604 -0.123 -1.342
H -0.967 0.421 -1.667
H -1.920 -0.655 1.068
H 1.375 -2.469 -0.059
H 2.003 0.212 1.364
H 2.754 -1.320 1.804

17
CCC=C=CCC#N conformer 2, 0.01 kcal/mol
C -2.355 1.439 -0.615
C -1.616 0.974 0.636
C -1.146 -0.449 0.510
C 0.105 -0.821 0.588
C 1.360 -1.181 0.667
C 2.265 -1.256 -0.540
C 3.451 -0.411 -0.378
N 4.385 0.254 -0.227
H -1.700 1.409 -1.484
H -3.213 0.799 -0.820
H -2.717 2.458 -0.494
H -2.283 1.046 1.498
H -0.762 1.619 0.836
H -1.900 -1.209 0.331
H 1.792 -1.446 1.624
H 1.729 -0.941 -1.433
H 2.604 -2.281 -0.699

17
CCC=C=CCC#N conformer 3, 0.02 kcal/mol
C -0.662 2.602 1.411
C 0.034 1.245 1.402
C -0.840 0.176 0.805
C -0.554 -0.473 -0.294
C -0.242 -1.116 -1.389
C 0.536 -2.410 -1.382
C 1.802 -2.280 -2.108
N 2.795 -2.158 -2.687
H -1.597 2.557 1.969
H -0.030 3.359 1.874
H -0.892 2.922 0.396
H 0.290 0.961 2.424
H 0.965 1.301 0.839
H -1.776 -0.042 1.309
H -0.538 -0.722 -2.354
H 0.749 -2.715 -0.359
H -0.040 -3.206 -1.855

17
CCC=C=CCC#N conformer 4, 0.10 kcal/mol
C 2.661 1.075 1.245
C 1.696 -0.085 1.023
C 0.272 0.389 0.913
C -0.480 0.229 -0.145
C -1.225 0.050 -1.205
C -2.092 -1.171 -1.394
C -3.503 -0.814 -1.569
N -4.611 -0.518 -1.715
H 2.391 1.641 2.136
H 3.680 0.712 1.373
H 2.645 1.758 0.397
H 1.769 -0.783 1.859
H 1.963 -0.634 0.121
H -0.144 0.917 1.765
H -1.240 0.794 -1.992
H -1.779 -1.729 -2.277
H -2.003 -1.832 -0.534

**C1CCOCSCC1**

- 1: differs in other angles | 0.00
- 2: differs in other angles | 1.74

**BrC/C=C/c1cccc(Cc2ccccc2)c1**

- 1: Br1-C2-C3-C4 115°; C3-C4-C5-C6 -163°; C8-C9-C10-C11 136°; C9-C10-C11-C12 120° | 0.00
- 2: Br1-C2-C3-C4 114°; C3-C4-C5-C6 -171°; C8-C9-C10-C11 119°; C9-C10-C11-C12 123° | 0.09
- 3: Br1-C2-C3-C4 113°; C3-C4-C5-C6 -1°; C8-C9-C10-C11 120°; C9-C10-C11-C12 120° | 0.16
- 4: Br1-C2-C3-C4 115°; C3-C4-C5-C6 13°; C8-C9-C10-C11 119°; C9-C10-C11-C12 -71° | 0.21
- 5: Br1-C2-C3-C4 -115°; C3-C4-C5-C6 -174°; C8-C9-C10-C11 117°; C9-C10-C11-C12 117° | 0.25

**BrC/C=C\c1cccc(Cc2ccccc2)c1**

- 1: Br1-C2-C3-C4 106°; C3-C4-C5-C6 143°; C8-C9-C10-C11 -110°; C9-C10-C11-C12 82° | 0.00
- 2: Br1-C2-C3-C4 105°; C3-C4-C5-C6 145°; C8-C9-C10-C11 -119°; C9-C10-C11-C12 79° | 0.04
- 3: Br1-C2-C3-C4 -106°; C3-C4-C5-C6 -141°; C8-C9-C10-C11 103°; C9-C10-C11-C12 89° | 0.04
- 4: Br1-C2-C3-C4 106°; C3-C4-C5-C6 143°; C8-C9-C10-C11 -131°; C9-C10-C11-C12 66° | 0.23
- 5: Br1-C2-C3-C4 104°; C3-C4-C5-C6 143°; C8-C9-C10-C11 120°; C9-C10-C11-C12 99° | 0.82